**Reaction thermochemistry, calculated (isolated molecules, 298.15 K, from a machine-learned potential, ±0.03 eV)**

reaction: type; reaction enthalpy (eV); Gibbs energy of reaction (eV); log10 K
C=Cc1ccc(S)cc1 + hydrogen bromide, Br ⇌ Sc1ccc(CCBr)cc1: addition of hydrogen bromide to the C=C bond; -0.646; -0.194; 3.3
C=Cc1ccc(S)cc1 + 1,3-butadiene, C=CC=C ⇌ Sc1ccc(C2CC=CCC2)cc1: Diels-Alder reaction with 1,3-butadiene; -1.617; -0.984; 16.6